Reaction energies, calculated (isolated molecules, 298.15 K, ±0.6 to 1.1 kcal/mol):

reaction	reaction enthalpy (kcal/mol)
Nc1ccc(C2C3C=CC32)cc1 + Br → Nc1ccc(C2C3CC(Br)C32)cc1	-30.8
Nc1ccc(C2C3C=CC32)cc1 + ClCl → Nc1ccc(C2C3C=CC32Cl)cc1 + Cl	-27.6
Nc1ccc(C2C3C=CC32)cc1 + ClCl → Nc1ccc(C2C3C=CC32)c(Cl)c1 + Cl	-29.3
Nc1ccc(C2C3C=CC32)cc1 + [H][H] → Nc1ccc(C2CC=CC2)cc1	-68.8
CC(C)(C)c1ccc2c(C#N)c[nH]c2c1 + ClCl → CC(C)(CCl)c1ccc2c(C#N)c[nH]c2c1 + Cl	-28.5
CC(C)(C)c1ccc2c(C#N)c[nH]c2c1 + ClCl → CC(C)(C)c1ccc2c(C#N)c[nH]c2c1Cl + Cl	-26.4
CC(C)(C)c1ccc2c(C#N)c[nH]c2c1 + O[N+](=O)[O-] → CC(C)(C)c1cc2[nH]cc(C#N)c2cc1[N+](=O)[O-] + O	-22.3
CC(C)(C)c1ccc2c(C#N)c[nH]c2c1 + O[N+](=O)[O-] → CC(C)(C)c1ccc2c(C#N)c([N+](=O)[O-])[nH]c2c1 + O	-25.3
c1ccc(CN2CC2c2ccco2)cc1 + O[N+](=O)[O-] → O=[N+]([O-])c1ccc(C2CN2Cc2ccccc2)o1 + O	-26.6
c1ccc(CN2CC2c2ccco2)cc1 + C → CN1CC1c1ccco1 + Cc1ccccc1	4.3
c1ccc(CN2CC2c2ccco2)cc1 + ClCl → ClC1(c2ccco2)CN1Cc1ccccc1 + Cl	-28.4
c1ccc(CN2CC2c2ccco2)cc1 + ClCl → Clc1cccc(CN2CC2c2ccco2)c1 + Cl	-29.5
O=C(C=CCCl)CF + CN → CN=C(C=CCCl)CF + O	-0.3
O=C(C=CCCl)CF + C#N → N#CC(O)(C=CCCl)CF	-9.8
O=C(C=CCCl)CF + O → O=C(CF)C(O)CCCl	-11.7
O=C(C=CCCl)CF + Br → O=C(CF)C(Br)CCCl	-15.5
O=S(=O)(c1ccccn1)c1nnc2cccnc2n1 + O[N+](=O)[O-] → O=[N+]([O-])c1ccc2nnc(S(=O)(=O)c3ccccn3)nc2n1 + O	-24.7
O=S(=O)(c1ccccn1)c1nnc2cccnc2n1 + ClCl → O=S(=O)(c1ccc(Cl)cn1)c1nnc2cccnc2n1 + Cl	-27.8
O=S(=O)(c1ccccn1)c1nnc2cccnc2n1 + O[N+](=O)[O-] → O=[N+]([O-])c1cccnc1S(=O)(=O)c1nnc2cccnc2n1 + O	-19.4
O=S(=O)(c1ccccn1)c1nnc2cccnc2n1 + ClCl → O=S(=O)(c1cccc(Cl)n1)c1nnc2cccnc2n1 + Cl	-29.7
CN(C)CC(CCN)C(N)=O + C → CC(CCN)CN(C)C + NC=O	12.0
CN(C)CC(CCN)C(N)=O + ClCl → CN(CCl)CC(CCN)C(N)=O + Cl	-30.6
CN(C)CC(CCN)C(N)=O + ClCl → CN(C)CC(CC(N)Cl)C(N)=O + Cl	-35.0
CN(C)CC(CCN)C(N)=O + O → CN(C)CC(CCN)C(=O)O + N	2.9